Calculated reaction enthalpies from bond strengths (gas phase, 298.15 K, bond dissociation enthalpies in kcal/mol, ±0.5 kcal/mol):

CC(=O)CC(=O)SCCl + N → CN + O=CCC(=O)SCCl
Broken: C-C in CC(=O)CC(=O)SCCl 86.1, N-H in N 107.2
Formed: C-N in CN 84.2, C-H in O=CCC(=O)SCCl 88.5
ΔH = 193.3 - 172.7 = 20.6 kcal/mol

CC(=O)CC(=O)SC[SiH3] + Cl → CC(=O)CCl + O=CSC[SiH3]
Broken: C-C in CC(=O)CC(=O)SC[SiH3] 76.4, Cl-H in Cl 103.0
Formed: C-Cl in CC(=O)CCl 76.2, C-H in O=CSC[SiH3] 88.7
ΔH = 179.4 - 164.9 = 14.5 kcal/mol

CC(=O)CCC(=O)SC[N+](=O)[O-] + C → CSC(=O)CCC(C)=O + C[N+](=O)[O-]
Broken: S-C in CC(=O)CCC(=O)SC[N+](=O)[O-] 74.7, C-H in C 104.7
Formed: S-C in CSC(=O)CCC(C)=O 77.7, C-H in C[N+](=O)[O-] 101.0
ΔH = 179.4 - 178.7 = 0.7 kcal/mol

CC(=O)CCSC(=O)Cc1ccco1 + N → Nc1ccco1 + CC(=O)CCSC(C)=O
Broken: C-C in CC(=O)CCSC(=O)Cc1ccco1 105.6, N-H in N 107.2
Formed: C-N in Nc1ccco1 111.0, C-H in CC(=O)CCSC(C)=O 97.0
ΔH = 212.8 - 208.0 = 4.8 kcal/mol